Electron affinities of radicals (calculated, isolated molecules, 298.15 K, from a machine-learned potential, ±0.02 eV):

radical: anion | electron affinity (eV)
- CSC([N]C(C)=O)c1ccccc1: CSC([N-]C(C)=O)c1ccccc1 | 3.065
- [CH2]C(=O)NC(SC)c1ccccc1: [CH2-]C(=O)NC(SC)c1ccccc1 | 1.927
- [CH2]C(=O)CC(=S)c1ccc(Cl)cc1: [CH2-]C(=O)CC(=S)c1ccc(Cl)cc1 | 2.502
- CC(=O)[CH]C(=S)c1ccc(Cl)cc1: CC(=O)[CH-]C(=S)c1ccc(Cl)cc1 | 3.097
- [CH2]C(=O)OCC(=O)NC[SiH3]: [CH2-]C(=O)OCC(=O)NC[SiH3] | 2.455
- CC(=O)O[CH]C(=O)NC[SiH3]: CC(=O)O[CH-]C(=O)NC[SiH3] | 1.693
- CC(=O)OCC(=O)[N]C[SiH3]: CC(=O)OCC(=O)[N-]C[SiH3] | 2.952